Geometry, calculated (gas phase, Å, at the energy minimum)

C[C@H]1CCCCC[C@@H]1S(C)(=O)=O, C9H18O2S:

Rotational constants (GHz): 1.345, 0.602, 0.496

30
C9H18O2S
C -0.76 0.63 3.01
H 2.02 -1.86 -0.36
C 1.48 -0.91 -0.40
C 0.13 -1.16 0.27
H -0.44 1.65 2.81
H 0.35 -1.39 1.32
C 1.38 1.11 -1.97
H 0.17 2.82 -1.57
H 2.35 -0.75 -2.36
H 0.61 -0.86 -2.39
C 1.45 -0.41 -1.85
C -0.56 -2.38 -0.32
H 0.09 -3.26 -0.25
C 0.10 1.74 -1.45
H -1.49 -2.59 0.20
H -1.60 -0.10 -0.52
H 2.07 -0.20 0.19
C -0.23 1.45 0.01
H 0.09 -0.04 3.08
O -2.26 -1.25 2.04
H -0.79 -2.23 -1.38
H 2.23 1.53 -1.42
H -0.74 1.42 -2.07
C -0.83 0.06 0.24
H 0.67 1.58 0.63
S -1.85 0.09 1.72
O -2.85 1.11 1.54
H -1.35 0.59 3.92
H 1.52 1.40 -3.01
H -0.96 2.18 0.35

COOC(=O)COc1ccccc1, C9H10O4:

Rotational constants (GHz): 1.317, 0.552, 0.486

23
C9H10O4
H -2.99 -2.55 0.82
O -0.60 0.01 -1.94
H -1.02 -3.18 2.18
C 0.34 -2.01 1.00
H 1.48 -0.79 -0.34
C -0.62 -0.82 -0.85
C -0.91 -2.52 1.33
H 0.47 1.18 -3.16
C 1.12 1.61 -1.19
C 0.65 2.44 1.64
O 0.51 3.14 0.41
C -2.02 -2.17 0.57
H -2.73 -1.04 -1.12
C 0.49 -1.16 -0.10
C 0.63 0.63 -2.24
H 1.43 -0.10 -2.40
H 1.46 1.71 1.58
O 2.28 1.86 -0.99
C -1.88 -1.32 -0.52
H -0.28 1.97 1.93
H 1.21 -2.28 1.58
H 0.91 3.22 2.35
O 0.06 2.16 -0.55

O=C(C[N+](=O)[O-])c1ccccc1, C8H7NO3:

Rotational constants (GHz): 2.788, 0.471, 0.430

19
C8H7NO3
H -0.58 -0.42 2.38
C 1.58 0.51 -2.23
O -0.70 -2.27 -0.08
C 0.20 -0.09 -0.35
C 1.71 1.80 -1.72
C 1.09 2.15 -0.53
C -0.60 -1.14 0.34
O -1.42 -2.62 2.95
N -2.03 -1.91 2.18
H 2.29 2.53 -2.26
C 0.83 -0.43 -1.55
H -0.14 1.48 1.09
C 0.33 1.20 0.16
O -3.17 -2.08 1.79
H 0.71 -1.44 -1.93
H 2.06 0.24 -3.16
H -2.04 0.05 1.44
H 1.19 3.15 -0.14
C -1.30 -0.73 1.63

COc1ccc([C@H](C=O)CCC(C)=O)cc1, C13H16O3:

Rotational constants (GHz): 0.687, 0.351, 0.260

32
C13H16O3
H -2.48 -3.07 1.73
H 1.94 -0.14 2.24
O 0.22 0.00 -4.26
C -2.24 -0.71 -0.81
O -1.53 -2.98 -0.60
C -2.52 -2.05 1.35
C 0.63 1.51 -1.00
H 0.26 -1.79 -1.74
C 0.03 -0.75 -1.98
C 1.58 1.72 1.20
O 2.03 2.59 2.15
C 0.75 -0.43 -3.27
H 1.08 -1.53 0.41
C 2.51 2.03 3.35
H 2.81 2.87 3.97
H 1.74 1.45 3.86
H -1.96 0.10 -0.13
C 1.11 2.30 0.02
C 0.61 0.11 -0.88
H -1.89 -1.40 1.95
H -1.71 0.37 -2.58
C -1.49 -0.60 -2.13
H 3.38 1.39 3.17
H -3.54 -1.67 1.42
C 1.09 -0.45 0.30
C 1.57 0.34 1.34
H 1.13 3.38 -0.07
H 1.84 -0.61 -3.24
H -3.31 -0.59 -0.98
H -1.84 -1.35 -2.82
C -2.04 -2.02 -0.08
H 0.26 1.97 -1.91

Fc1snnc1Cc1ccoc1, C7H5FN2OS:

Rotational constants (GHz): 1.804, 0.483, 0.429

17
C7H5FN2OS
H 1.41 2.37 -0.93
O 2.20 0.72 -1.91
N -1.53 -2.17 2.06
H -0.97 1.77 0.31
C -0.99 0.74 -0.05
H -1.88 0.61 -0.66
H 2.46 -1.19 -2.66
C 1.24 1.33 -1.16
S -0.99 -1.28 3.39
C -1.09 -0.18 1.13
C -0.75 0.09 2.42
H 0.06 -1.71 -1.43
C 0.24 0.46 -0.86
N -1.52 -1.47 0.98
F -0.30 1.25 2.89
C 1.80 -0.56 -2.08
C 0.61 -0.79 -1.46

C#Cc1ccc2ccc(N(C)C)nc2c1, C13H12N2:

Rotational constants (GHz): 1.475, 0.336, 0.275

27
C13H12N2
H -1.83 1.87 3.57
C -0.61 -0.27 1.37
N -1.16 0.20 2.54
H 1.09 -2.65 -2.47
N -0.29 0.61 0.45
C -0.42 -1.68 1.19
C 1.61 2.49 -4.81
H 1.64 -0.95 -4.18
H -0.13 1.98 3.06
H -1.80 -1.54 3.53
H -1.42 2.16 1.87
C 1.03 0.71 -2.95
C 1.24 -0.66 -3.22
H 0.23 -3.19 -0.16
H 1.85 3.20 -5.56
C 0.41 -1.21 -1.02
H -1.68 -0.10 4.51
H -0.68 -2.38 1.97
C 0.53 1.11 -1.73
C 0.08 -2.13 0.01
C 1.35 1.68 -3.95
H 0.36 2.16 -1.51
C -1.20 -0.65 3.71
C 0.20 0.16 -0.74
H -0.21 -0.95 4.04
C -1.13 1.63 2.77
C 0.94 -1.60 -2.27